**Calculated bonds broken and formed (gas phase, 298.15 K, bond dissociation enthalpies in kcal/mol, ±0.5 kcal/mol)**

Cn1cccc1 + O → On1cccc1 + C: ΔH 40.7 kcal/mol
  broken: N-C in Cn1cccc1 78.9, O-H in O 118.6
  formed: N-O in On1cccc1 52.1, C-H in C 104.7

CC(=O)CC#CCC(C)(C)C + OO → CC(=O)O + CC(C)(C)CC#CCO: ΔH -68.3 kcal/mol
  broken: C-C in CC(=O)CC#CCC(C)(C)C 71.5, O-O in OO 50.1
  formed: C-O in CC(=O)O 109.3, C-O in CC(C)(C)CC#CCO 80.6